## Isomers (computed, gas phase, 298.15 K, from a machine-learned potential, ±0.3 kcal/mol)

### C17H32N2O2SSi2

| isomer | ΔH relative to the lowest isomer listed (kcal/mol) |
| --- | --- |
| C[Si](C)(C)[C@@H]1CCC[C@@H](C(=O)Cc2nncs2)[C@@]1(CO)[Si](C)(C)C | 0.0 |
| C[Si](C)(C)[C@@H]1CCC[C@@H](C(=O)Cc2nncs2)[C@]1(CO)[Si](C)(C)C | 0.7 |
| C[Si](C)(C)[C@@H]1CCC[C@H](C(=O)Cc2nncs2)[C@]1(CO)[Si](C)(C)C | 5.1 |
| C[Si](C)(C)[C@@H]1CCC[C@H](C(=O)Cc2nncs2)[C@@]1(CO)[Si](C)(C)C | 6.0 |

### C10H13ClOS

| isomer | ΔH relative to the lowest isomer listed (kcal/mol) |
| --- | --- |
| C[S@@](=O)CC[C@H](Cl)c1ccccc1 | 0.0 |
| C[S@@](=O)CC[C@@H](Cl)c1ccccc1 | 0.7 |

### C11H16N4O

| isomer | ΔH relative to the lowest isomer listed (kcal/mol) |
| --- | --- |
| CC/C(=N/O)c1cnnc2c1CCCCN2 | 0.0 |
| CC/C(=N\O)c1cnnc2c1CCCCN2 | 1.8 |

### C5H7FO3S

| isomer | ΔH relative to the lowest isomer listed (kcal/mol) |
| --- | --- |
| COC(=O)CSC(=O)CF | 0.0 |
| COC(=O)CC(=S)OCF | 7.8 |
| CS(=O)(=O)CC(=O)/C=C/F | 23.6 |
| C[S@@](=O)/C=C/C(=O)OCF | 26.2 |
| C[S@@](=O)/C(O)=C\C(=O)CF | 27.7 |
| CS(=O)(=O)/C=C/C(=O)CF | 30.3 |

### C8H11F3O2

| isomer | ΔH relative to the lowest isomer listed (kcal/mol) |
| --- | --- |
| C=C[C@@H](O/C=C\CC)OC(F)(F)F | 0.0 |
| C=C[C@@H](O/C=C/CC)OC(F)(F)F | 0.4 |

### C13H16O

| isomer | ΔH relative to the lowest isomer listed (kcal/mol) |
| --- | --- |
| c1ccc2c(c1)CO[C@@H]1CCCC[C@H]21 | 0.0 |
| c1ccc2c(c1)CO[C@@H]1CCCC[C@@H]21 | 0.7 |

### C10H9F3N4O4S2

| isomer | ΔH relative to the lowest isomer listed (kcal/mol) |
| --- | --- |
| O=C(Oc1ncns1)[C@@]12C[C@@H]([N+](=O)[O-])N[C@@H]1CS[C@H]2C(F)(F)F | 0.0 |
| O=C(Oc1ncns1)[C@@]12C[C@H]([N+](=O)[O-])N[C@@H]1CS[C@@H]2C(F)(F)F | 2.2 |
| O=C(Oc1ncns1)[C@@]12C[C@@H]([N+](=O)[O-])N[C@H]1CS[C@@H]2C(F)(F)F | 11.9 |
| O=C(Oc1ncns1)[C@@]12C[C@@H]([N+](=O)[O-])N[C@H]1CS[C@H]2C(F)(F)F | 14.0 |

### C6H13NO2

| isomer | ΔH relative to the lowest isomer listed (kcal/mol) |
| --- | --- |
| CC/C(CCCO)=N/O | 0.0 |
| CCC/C(COC)=N\O | 12.9 |